## Geometry (computed, isolated molecules, Å, at the energy minimum)

41
C12H20N6O2S
C 1.71 1.03 -0.98
H 2.69 -1.33 -3.02
O 2.07 -0.25 -1.45
H -0.49 1.74 -5.51
H 2.33 1.78 -1.50
H 2.50 0.22 0.87
H -0.57 -3.13 0.10
H -3.48 1.88 1.77
H 0.86 -0.60 2.27
C -0.42 -2.51 0.97
N -0.20 -1.14 0.52
N -0.71 -0.06 -4.59
N -0.07 1.04 -4.92
H -0.56 -1.97 3.67
H 3.20 0.37 -3.06
C 0.04 -0.23 1.62
H -0.88 0.43 3.44
H 0.46 -2.89 1.52
C -1.41 -1.63 3.08
C -1.62 -2.57 1.90
H 0.12 2.93 0.07
H 2.50 1.98 0.80
N 0.10 -0.72 -3.81
C -0.21 1.89 0.04
C 2.38 -0.31 -2.83
N 1.14 1.16 -4.40
C 0.53 1.16 1.18
S -2.01 1.89 -0.03
N 0.29 1.32 -1.22
H -0.19 0.43 -1.34
H -1.77 -3.59 2.24
H -1.83 2.19 2.35
C 1.22 0.04 -3.70
H -2.51 -2.26 1.35
C -2.44 1.57 1.69
H -2.29 -1.62 3.74
C -1.15 -0.22 2.59
C 1.93 1.09 0.55
O -2.39 0.23 2.07
H 0.59 -1.13 -0.11
H 0.55 1.79 2.07
SMILES: C1CN[C@H]2[C@H]3C[C@@H](OCc4nn[nH]n4)N[C@H]3SCO[C@H]2C1